Calculated tautomeric equilibria (isolated molecules, 298.15 K, machine-learned potential, ±3 kJ/mol):

| tautomer A | tautomer B | ΔH (A to B) (kJ/mol) | ΔG (A to B) (kJ/mol) |
| --- | --- | --- | --- |
| C=C(O)C1C=CC2=NC(SC)=NC2=C1 | CSc1nc2ccc(C(C)=O)cc2[nH]1 | -184.6 | -185.7 |
| CSc1nc2cc(C(C)=O)ccc2[nH]1 | CSc1nc2ccc(C(C)=O)cc2[nH]1 | -0.9 | -0.3 |
| CSC1=NC2=CC(C(C)=O)C=CC2=N1 | CSc1nc2ccc(C(C)=O)cc2[nH]1 | -136.1 | -134.8 |
| CSC1=Nc2cc(=C(C)O)ccc2=N1 | CSc1nc2ccc(C(C)=O)cc2[nH]1 | -116.9 | -115.8 |
| CSc1nc2cc(C(C)C)ccc2[nH]1 | CSc1nc2ccc(C(C)C)cc2[nH]1 | -0.4 | 0.0 |
| CSc1nc2cc(C(F)(F)F)ccc2[nH]1 | CSc1nc2ccc(C(F)(F)F)cc2[nH]1 | 0.1 | 0.5 |
| CSc1nc2cc(C(N)=O)ccc2[nH]1 | CSc1nc2ccc(C(N)=O)cc2[nH]1 | -1.1 | -0.7 |
| CSC1=NC2=CC(C(=N)O)C=CC2=N1 | CSc1nc2ccc(C(N)=O)cc2[nH]1 | -181.4 | -182.0 |
| CSc1nc2cc(C(=N)O)ccc2[nH]1 | CSc1nc2ccc(C(N)=O)cc2[nH]1 | -49.9 | -50.4 |
| CSC1=Nc2cc(=C(N)O)ccc2=N1 | CSc1nc2ccc(C(N)=O)cc2[nH]1 | -135.3 | -134.7 |
| CSc1nc2cc(C=O)ccc2[nH]1 | CSc1nc2ccc(C=O)cc2[nH]1 | -0.9 | -0.5 |
| CSC1=NC2=CC(C=O)C=CC2=N1 | CSc1nc2ccc(C=O)cc2[nH]1 | -145.0 | -143.0 |
| CSC1=Nc2cc(=CO)ccc2=N1 | CSc1nc2ccc(C=O)cc2[nH]1 | -113.5 | -114.4 |
| CSc1nc2cc(CO)ccc2[nH]1 | CSc1nc2ccc(CO)cc2[nH]1 | 0.1 | 0.3 |
| C=C(O)Nc1ccc2[nH]c(SC)nc2c1 | CSc1nc2ccc(NC(C)=O)cc2[nH]1 | -105.9 | -108.1 |
| C=C(O)Nc1ccc2nc(SC)[nH]c2c1 | CSc1nc2ccc(NC(C)=O)cc2[nH]1 | -104.9 | -106.8 |
| CSc1nc2cc(NC(C)=O)ccc2[nH]1 | CSc1nc2ccc(NC(C)=O)cc2[nH]1 | -5.5 | -4.9 |
| CSc1nc2ccc(N=C(C)O)cc2[nH]1 | CSc1nc2ccc(NC(C)=O)cc2[nH]1 | -45.7 | -47.2 |
| C=C(O)Oc1ccc2nc(SC)[nH]c2c1 | CSc1nc2ccc(OC(C)=O)cc2[nH]1 | -101.0 | -103.1 |
| C=C(O)Oc1ccc2[nH]c(SC)nc2c1 | CSc1nc2ccc(OC(C)=O)cc2[nH]1 | -101.2 | -102.8 |
| CSc1nc2cc(OC(C)=O)ccc2[nH]1 | CSc1nc2ccc(OC(C)=O)cc2[nH]1 | -0.3 | 0.1 |